Computed reaction enthalpies from bond strengths (isolated molecules, 298.15 K, bond dissociation enthalpies in kJ/mol, ±3 kJ/mol)

CC(=O)CC=CC(=O)Cc1cccs1 + ammonia (N) → acetamide (CC(N)=O) + CC=CC(=O)Cc1cccs1: ΔH -39 kJ/mol
  broken: C-C in CC(=O)CC=CC(=O)Cc1cccs1 276, N-H in ammonia (N) 449
  formed: C-N in acetamide (CC(N)=O) 410, C-H in CC=CC(=O)Cc1cccs1 354